Geometry of C/C=C\[C@@H]1C[C@H]1Cl, C6H9Cl, computed (gas phase, Å, at the energy minimum)

16
C/C=C\[C@@H]1C[C@H]1Cl
H -1.424 -0.712 -0.765
H -0.780 0.508 1.617
C -0.418 -0.319 -0.841
Cl -1.831 2.103 -0.939
C -0.347 1.168 -0.996
H 0.580 0.622 2.740
H 0.474 1.692 -0.533
C -0.081 0.297 -2.178
H 0.942 0.234 -2.520
H 1.295 -1.683 -0.615
H -0.565 -0.695 2.889
C 0.799 -0.910 1.260
H 1.597 -1.479 1.724
H -0.836 0.268 -2.947
C 0.635 -1.026 -0.061
C -0.040 -0.068 2.167

Rotational constants (GHz): 3.498, 1.381, 1.047